Calculated positions (Å) and forces (eV/Å, ±0.009), distorted molecules. Atoms in the order of the SMILES, hydrogens last

## FC(F)(F)c1ccc(COC(=S)C[C@H]2CO2)cc1

Energy above the relaxed shape: 2.317 eV

29
positions, forces
F 1.873 1.471 4.534 -0.093 -0.315 0.175
C 1.254 2.507 3.950 1.949 -2.116 -3.858
F 0.299 2.882 4.651 -3.683 1.251 3.177
F 2.139 3.487 3.930 0.740 0.767 -0.466
C 0.719 2.114 2.516 2.596 0.133 5.716
C 0.626 3.057 1.634 -0.859 3.347 -5.423
C 0.198 2.744 0.331 -1.575 -1.756 -1.284
C -0.203 1.348 0.031 2.002 3.073 0.973
C -0.679 1.021 -1.336 -1.725 5.399 0.042
O -0.202 -0.123 -1.657 2.664 -7.485 -1.777
C -0.651 -0.851 -2.688 -0.856 1.308 -1.256
S -1.773 -0.245 -3.768 0.831 -0.599 0.848
C -0.087 -2.264 -2.780 2.684 2.560 -1.584
C -0.891 -3.091 -1.972 -2.925 -2.114 1.724
C -0.382 -4.145 -1.167 1.612 -3.661 1.314
O -0.763 -2.986 -0.496 0.068 0.914 -0.792
C 0.048 0.375 1.008 0.060 5.255 0.038
C 0.474 0.849 2.255 -1.303 -5.303 -0.747
H 0.897 4.069 1.799 0.238 0.680 0.475
H 0.028 3.495 -0.515 0.507 -0.955 1.589
H -0.371 1.752 -2.140 -0.336 -0.022 1.031
H -1.755 0.999 -1.362 -0.799 0.180 -0.028
H 0.974 -2.260 -2.437 -0.715 0.049 -0.013
H -0.057 -2.590 -3.846 -0.366 0.291 0.812
H -1.927 -3.251 -2.271 0.141 0.480 -0.005
H 0.709 -4.421 -1.201 -0.927 0.748 0.081
H -0.952 -5.075 -0.859 0.269 1.241 -0.770
H -0.228 -0.559 0.800 -0.676 -3.821 -0.376
H 0.491 0.049 2.989 0.475 0.470 0.381

## COC(=O)[C@H]1N[C@@H]1C(C)C

Energy above the relaxed shape: 6.788 eV

23
positions, forces
C 1.040 2.233 3.186 8.213 9.541 -2.171
O 0.361 1.463 2.494 -6.663 -7.326 -4.675
C 0.035 1.602 1.096 5.751 8.577 2.815
O 0.602 2.696 0.615 -3.255 -5.434 0.633
C -0.771 0.624 0.533 -0.660 -1.424 -3.138
N -1.470 0.839 -0.836 2.410 3.470 1.804
C -0.252 -0.022 -0.764 -6.077 0.841 3.633
C -0.586 -1.393 -0.926 5.005 -1.224 -8.037
C -0.674 -1.463 -2.672 -5.453 -7.956 8.012
C 0.441 -2.431 -0.532 2.979 3.376 -0.162
H 1.299 2.173 4.174 -0.636 -1.673 2.653
H 2.261 2.281 2.688 -2.752 -0.057 1.220
H 0.823 3.400 3.031 -0.037 -2.204 0.218
H -1.286 -0.072 1.072 -1.021 -1.203 2.045
H -1.125 1.920 -0.874 -0.913 -2.958 -0.999
H 0.552 0.415 -1.054 5.308 2.049 -2.243
H -1.440 -1.752 -0.625 -4.924 -0.845 1.783
H -1.391 -0.927 -3.038 -4.511 3.481 -1.485
H 0.072 -1.257 -3.173 8.124 1.629 -4.137
H -1.067 -2.585 -2.897 1.310 2.366 0.391
H 0.342 -2.265 0.536 1.261 -1.001 0.575
H 0.257 -3.399 -0.850 -0.891 -1.734 -0.349
H 1.542 -2.190 -1.005 -2.569 -0.294 1.614